Molecules in contact, calculated (isolated molecules, best geometry found, against the relaxed molecules far apart, machine-learned potential, ±0.4 kJ/mol)

| pair | binding energy (kJ/mol) |
| --- | --- |
| N=CBr with O (water) | 23 |